Geometry, computed (isolated molecules, Å, at the energy minimum)

**NC(=O)c1cnc(O)nc1[N+](=O)[O-], C5H4N4O4**

Rotational constants (GHz): 1.152, 0.739, 0.488

17
NC(=O)c1cnc(O)nc1[N+](=O)[O-] C5H4N4O4
H -2.4331 2.5608 -0.8549
O -2.0943 -0.0746 1.7651
H 1.1081 0.1577 -2.3012
N -0.9122 0.2380 1.8527
C 0.9706 -0.2595 -1.3132
C 0.0197 0.3207 -0.4678
C -0.7294 1.5062 -1.0030
C 1.5429 -1.7611 0.2672
O -0.2381 2.1575 -1.9054
H -2.4133 1.1472 0.1454
N -1.9258 1.7965 -0.4462
N 0.7127 -1.2823 1.1868
C -0.0208 -0.2674 0.7867
O 2.2682 -2.8075 0.6412
N 1.7227 -1.2959 -0.9700
O -0.4036 0.9052 2.7265
H 2.8257 -3.0416 -0.1099

**COC(=O)C/N=C(/CB(O)O)OC, C6H12BNO5**

Rotational constants (GHz): 1.258, 0.441, 0.397

25
COC(=O)C/N=C(/CB(O)O)OC C6H12BNO5
N 1.2518 0.4669 -0.1057
C 0.9428 1.8696 -0.3115
C -2.1080 1.3824 -2.3294
H 0.9529 2.4305 0.6224
C 0.4946 -0.1819 0.6871
H -0.9645 -0.7307 2.9310
H 0.8462 -1.7745 2.0479
B 1.9103 -2.3402 0.2114
H -2.1485 0.5060 2.4647
H 1.7031 2.2956 -0.9652
O -0.5263 0.4746 1.2873
O 2.0794 -3.6680 0.4832
C -1.4565 -0.2418 2.0932
C 0.7044 -1.6345 0.9725
O -0.9612 3.2177 -0.8672
H -2.8796 1.5820 -1.5900
H -2.3339 0.4811 -2.8873
O 2.7279 -1.7039 -0.6481
H -2.0259 2.2376 -2.9944
H 2.8216 -4.0266 -0.0077
H -0.2129 -2.1830 0.7413
H 2.4355 -0.7688 -0.6985
C -0.3974 2.1580 -0.9581
H -1.9990 -0.9783 1.5035
O -0.8568 1.1299 -1.6821